Vibrations (calculated, gas phase, harmonic):

COc1ccc(/C=C/OCO)cc1, C10H12O3

Vibrational wavenumbers, cm⁻¹: 38, 50, 83, 100, 144, 179, 210, 249, 257, 286, 345, 384, 415, 423, 439, 489, 536, 571, 640, 648, 730, 792, 817, 832, 856, 882, 946, 960, 973, 978, 1030, 1065, 1084, 1096, 1128, 1180, 1183, 1197, 1213, 1258, 1282, 1296, 1321, 1336, 1349, 1370, 1403, 1447, 1456, 1480, 1506, 1518, 1527, 1555, 1621, 1662, 1696, 3020, 3062, 3087, 3123, 3156, 3177, 3182, 3191, 3204, 3206, 3219, 3841
Zero-point energy: 538.2 kJ/mol
Entropy at 298.15 K (vibrations below 60 cm^-1 counted as 60): 465.1 J/(mol K)
Rotational constants (GHz): 2.917, 0.286, 0.264

COc1ccc(/C=C\OCO)cc1, C10H12O3

Vibrational wavenumbers, cm⁻¹: 21, 43, 77, 99, 121, 153, 207, 249, 284, 310, 324, 379, 421, 424, 481, 516, 563, 590, 642, 718, 727, 759, 784, 823, 838, 853, 928, 950, 986, 1002, 1031, 1057, 1084, 1100, 1134, 1148, 1183, 1200, 1213, 1230, 1260, 1292, 1320, 1337, 1348, 1400, 1432, 1451, 1467, 1480, 1506, 1518, 1534, 1554, 1619, 1660, 1712, 3019, 3062, 3087, 3123, 3156, 3170, 3174, 3192, 3199, 3220, 3239, 3829
Zero-point energy: 538.4 kJ/mol
Entropy at 298.15 K (vibrations below 60 cm^-1 counted as 60): 466.7 J/(mol K)
Rotational constants (GHz): 2.667, 0.298, 0.274

COc1ccc(/C=C/OC[S@](C)=O)cc1, C11H14O3S

Vibrational wavenumbers, cm⁻¹: 20, 28, 40, 62, 90, 111, 171, 182, 208, 228, 250, 268, 283, 292, 330, 344, 404, 424, 439, 502, 522, 541, 581, 646, 650, 702, 729, 783, 818, 826, 852, 871, 906, 931, 956, 959, 975, 986, 1030, 1049, 1083, 1107, 1129, 1175, 1183, 1198, 1212, 1222, 1286, 1302, 1323, 1325, 1333, 1341, 1343, 1369, 1449, 1455, 1462, 1473, 1480, 1506, 1518, 1555, 1621, 1662, 1712, 3021, 3037, 3050, 3088, 3122, 3155, 3156, 3169, 3170, 3176, 3179, 3202, 3205, 3219
Zero-point energy: 608.7 kJ/mol
Entropy at 298.15 K (vibrations below 60 cm^-1 counted as 60): 528.6 J/(mol K)
Rotational constants (GHz): 1.362, 0.189, 0.173